## Bond lengths and angles of C[C@H](CCC#N)OC(=O)CCN (calculated, isolated molecules, atoms numbered as in the SMILES, hydrogens last)

bond: length (Å)
- C1-C2: 1.512
- C2-C3: 1.519
- C3-C4: 1.533
- C4-C5: 1.464
- C5#N6: 1.156
- C2-O7: 1.442
- O7-C8: 1.347
- C8=O9: 1.208
- C8-C10: 1.501
- C10-C11: 1.516
- C11-N12: 1.462

angle: value (degrees)
- C1-C2-C3: 111.8
- C1-C2-O7: 106.5
- C3-C2-O7: 109.8
- C2-C3-C4: 114.9
- C3-C4-C5: 113.2
- C4-C5-N6: 179.4
- C2-O7-C8: 117.4
- O7-C8-O9: 123.5
- O7-C8-C10: 110.9
- O9-C8-C10: 125.6
- C8-C10-C11: 112.3
- C10-C11-N12: 110.3